## Enthalpies of isomers of C6H10O2 (calculated, gas phase, 298.15 K, ±0.8 kJ/mol)

| isomer | ΔH relative to the lowest isomer listed (kJ/mol) |
| --- | --- |
| C=CC/C=C\OCO | 0 |
| C=CC/C=C/OCO | 0 |